## Bonds broken and formed (computed, isolated molecules, 298.15 K, bond dissociation enthalpies in kJ/mol, ±3 kJ/mol)

CC(C)NC(=O)c1cc2ccncc2cc1NO + hydrogen chloride, Cl -> CC(CCl)NC(=O)c1cc2ccncc2cc1NO + hydrogen, [H][H]; broken C-H in CC(C)NC(=O)c1cc2ccncc2cc1NO 428, Cl-H in hydrogen chloride, Cl 431; formed C-Cl in CC(CCl)NC(=O)c1cc2ccncc2cc1NO 360, H-H in hydrogen, [H][H] 435; ΔH 859 - 795 = 64 kJ/mol